# Computed vibrations (isolated molecules, harmonic)

## N#C[C@H](C=O)/C=C\CF, C6H6FNO

Frequencies (harmonic, cm-1): 55, 91, 100, 133, 162, 211, 240, 339, 416, 495, 531, 597, 714, 729, 838, 918, 981, 1006, 1018, 1048, 1073, 1134, 1242, 1262, 1276, 1286, 1400, 1427, 1444, 1501, 1720, 1796, 2296, 2969, 3059, 3065, 3109, 3167, 3194
Zero-point energy: 68.7 kcal/mol
Entropy at 298.15 K (vibrations below 60 cm^-1 counted as 60): 400.6 J/(mol K)
Rotational constants (GHz): 2.757, 1.100, 0.967

## O=C(N[C@]12CSCC[C@H]1[C@H](CO)CN2)c1ccc2ccccc2n1, C18H21N3O2S

Frequencies (harmonic, cm-1): 21, 35, 48, 67, 91, 113, 115, 132, 168, 180, 185, 226, 235, 250, 269, 301, 312, 344, 369, 370, 402, 404, 447, 465, 474, 485, 511, 530, 539, 549, 604, 605, 618, 630, 648, 655, 695, 732, 748, 771, 785, 789, 807, 811, 812, 839, 850, 865, 891, 896, 917, 925, 947, 964, 972, 978, 979, 1000, 1004, 1007, 1034, 1036, 1064, 1080, 1093, 1111, 1125, 1133, 1149, 1157, 1162, 1169, 1192, 1196, 1227, 1229, 1241, 1262, 1270, 1274, 1294, 1306, 1321, 1324, 1331, 1342, 1356, 1373, 1376, 1379, 1392, 1414, 1420, 1442, 1459, 1462, 1472, 1483, 1486, 1500, 1511, 1515, 1544, 1576, 1610, 1639, 1666, 1706, 2989, 3019, 3033, 3036, 3056, 3065, 3068, 3074, 3084, 3110, 3122, 3125, 3179, 3184, 3191, 3204, 3212, 3228, 3506, 3560, 3728
Zero-point energy: 234.5 kcal/mol
Entropy at 298.15 K (vibrations below 60 cm^-1 counted as 60): 605.2 J/(mol K)
Rotational constants (GHz): 0.425, 0.126, 0.105

## O=C(N[C@]12CSCC[C@@H]1[C@H](CO)CN2)c1ccc2ccccc2n1, C18H21N3O2S

Frequencies (harmonic, cm-1): 16, 25, 47, 65, 93, 100, 112, 115, 147, 166, 179, 221, 232, 258, 262, 277, 297, 307, 353, 357, 376, 402, 404, 420, 471, 483, 498, 503, 512, 529, 542, 589, 609, 634, 637, 668, 684, 734, 747, 760, 774, 785, 788, 810, 822, 842, 864, 866, 887, 890, 914, 930, 938, 954, 976, 977, 1002, 1004, 1007, 1023, 1034, 1043, 1072, 1090, 1097, 1110, 1126, 1132, 1156, 1157, 1162, 1175, 1186, 1205, 1212, 1227, 1229, 1249, 1265, 1274, 1281, 1298, 1313, 1320, 1329, 1335, 1353, 1365, 1375, 1386, 1401, 1405, 1412, 1430, 1459, 1466, 1469, 1474, 1497, 1501, 1513, 1525, 1541, 1564, 1609, 1639, 1666, 1723, 2956, 3022, 3028, 3036, 3039, 3062, 3068, 3073, 3096, 3102, 3108, 3125, 3178, 3183, 3190, 3202, 3211, 3226, 3532, 3593, 3840
Zero-point energy: 233.9 kcal/mol
Entropy at 298.15 K (vibrations below 60 cm^-1 counted as 60): 614.8 J/(mol K)
Rotational constants (GHz): 0.342, 0.139, 0.132

## NCC1CCN(F)CC1, C6H13FN2

Frequencies (harmonic, cm-1): 85, 122, 195, 216, 227, 264, 368, 394, 403, 447, 505, 524, 674, 790, 795, 812, 850, 894, 936, 960, 963, 984, 1041, 1068, 1101, 1117, 1139, 1174, 1204, 1224, 1269, 1294, 1298, 1327, 1340, 1361, 1378, 1394, 1402, 1414, 1435, 1474, 1484, 1484, 1498, 1513, 1663, 2968, 3012, 3036, 3039, 3045, 3052, 3067, 3085, 3089, 3115, 3118, 3512, 3594
Zero-point energy: 123.3 kcal/mol
Entropy at 298.15 K (vibrations below 60 cm^-1 counted as 60): 383.9 J/(mol K)
Rotational constants (GHz): 3.220, 1.003, 0.897